A distorted molecule: calculated forces (meV/Å, ±9) and positions (Å); atoms in the order of the SMILES, hydrogens last

## C=C(CCO)CO/C=C\c1ccccc1

Energy above the relaxed shape: 316 meV

atom  Fx (meV/Å)  Fy (meV/Å)  Fz (meV/Å)  x (Å)   y (Å)   z (Å)
C1    -586        230         356         0.271   0.369   3.907
C2    -713        303         -97         0.105   -0.154  2.698
C3    390         -27         -604        1.260   -0.418  1.804
C4    -587        -585        1947        1.437   -1.876  1.408
O5    -722        1424        -1848       0.348   -2.450  0.726
C6    2521        -838        -671        -1.307  -0.426  2.182
O7    -616        31          -38         -1.408  -0.036  0.820
C8    585         -358        -18         -1.358  1.304   0.594
C9    -830        -239        509         -0.920  1.792   -0.578
C10   544         629         514         -0.562  1.061   -1.786
C11   -843        -599        615         -0.887  -0.268  -2.019
C12   79          -142        -292        -0.433  -0.913  -3.151
C13   -17         365         -226        0.357   -0.248  -4.081
C14   666         432         -11         0.657   1.097   -3.881
C15   412         631         -867        0.226   1.736   -2.714
H16   393         -91         -172        -0.588  0.611   4.541
H17   292         43          318         1.255   0.593   4.263
H18   -188        294         -147        1.157   0.133   0.871
H19   -244        -282        16          2.187   -0.037  2.256
H20   1094        -91         -600        2.327   -1.994  0.849
H21   170         267         -619        1.515   -2.473  2.345
H22   311         -1273       1475        0.134   -1.833  -0.044
H23   -1420       895         884         -1.990  0.056   2.803
H24   -377        -230        -157        -1.440  -1.497  2.198
H25   -3          -47         -128        -1.595  1.944   1.440
H26   107         617         -233        -0.908  2.857   -0.610
H27   513         249         -476        -1.560  -0.780  -1.313
H28   -25         -246        -32         -0.713  -1.936  -3.322
H29   -15         -118        51          0.705   -0.739  -4.979
H30   -624        -462        551         1.302   1.645   -4.601
H31   -268        -778        2           0.505   2.795   -2.555